**Bond strengths, computed (gas phase, 298.15 K, ±2 kJ/mol)**

C1CNCCC2CC2C1

| bond | radicals formed | bond dissociation enthalpy (kJ/mol) |
| --- | --- | --- |
| C-H | [CH]1C2CCCNCCC12 + hydrogen atom ([H]) | 452.7 |
| C-H | C1CNCC[C]2CC2C1 + hydrogen atom ([H]) | 440.4 |
| C-H | C1CNCCC2C[C]2C1 + hydrogen atom ([H]) | 439.4 |
| C-H | [CH]1CNCCC2CC2C1 + hydrogen atom ([H]) | 417.6 |
| C-H | [CH]1CNCCCC2CC12 + hydrogen atom ([H]) | 407.5 |
| C-H | [CH]1CCNCCC2CC12 + hydrogen atom ([H]) | 407.1 |
| N-H | C1C[N]CCC2CC2C1 + hydrogen atom ([H]) | 390.2 |
| C-H | [CH]1CC2CC2CCCN1 + hydrogen atom ([H]) | 386.2 |
| C-H | [CH]1CCC2CC2CCN1 + hydrogen atom ([H]) | 384.1 |

NCC(CO)C(F)(F)F

| bond | radicals formed | bond dissociation enthalpy (kJ/mol) |
| --- | --- | --- |
| C-F | NCC(CO)[C](F)F + fluorine atom ([F]) | 531.9 |
| O-H | NCC(C[O])C(F)(F)F + hydrogen atom ([H]) | 448.3 |
| N-H | [NH]CC(CO)C(F)(F)F + hydrogen atom ([H]) | 420.1 |
| C-C | NC[CH]CO + F[C](F)F | 419.3 |
| C-H | NC[C](CO)C(F)(F)F + hydrogen atom ([H]) | 417.3 |
| C-O | [CH2]C(CN)C(F)(F)F + hydroxyl radical ([OH]) | 402.8 |
| C-H | N[CH]C(CO)C(F)(F)F + hydrogen atom ([H]) | 389.7 |
| C-H | NCC([CH]O)C(F)(F)F + hydrogen atom ([H]) | 389.3 |
| C-C | NC[CH]C(F)(F)F + [CH2]O | 374.2 |
| C-N | amino radical ([NH2]) + [CH2]C(CO)C(F)(F)F | 368.6 |
| C-C | [CH2]N + OC[CH]C(F)(F)F | 361.9 |